**Bonds broken and formed, computed (gas phase, 298.15 K, bond dissociation enthalpies in kJ/mol, ±2 kJ/mol)**

O=C(O)c1c[nH]c(Cl)n1 + F (hydrogen fluoride) → O=C(O)c1c[nH]c(F)n1 + Cl (hydrogen chloride): ΔH 12.7 kJ/mol
  broken: C-Cl in O=C(O)c1c[nH]c(Cl)n1 414.8, F-H in F (hydrogen fluoride) 570.3
  formed: C-F in O=C(O)c1c[nH]c(F)n1 541.3, Cl-H in Cl (hydrogen chloride) 431.1

CN(CCN)C(=O)CCl + S (hydrogen sulfide) → O=C(S)CCl + CNCCN: ΔH 60.6 kJ/mol
  broken: C-N in CN(CCN)C(=O)CCl 379.3, S-H in S (hydrogen sulfide) 380.5
  formed: C-S in O=C(S)CCl 308.4, N-H in CNCCN 390.8

CC(C)CC(=O)N(C)CF + N (ammonia) → NCF + CNC(=O)CC(C)C: ΔH -1.7 kJ/mol
  broken: C-N in CC(C)CC(=O)N(C)CF 400.2, N-H in N (ammonia) 448.6
  formed: C-N in NCF 401.0, N-H in CNC(=O)CC(C)C 449.5